**Reaction energies (computed, gas phase, 298.15 K, ±1.8 to 4 kJ/mol)**

reaction: type; ΔH (kJ/mol); ΔG (kJ/mol); log10 K
O=[N+]([O-])NCC=CCF + BrBr -> O=[N+]([O-])NCC(Br)C(Br)CF: addition of bromine to the C=C bond; -118.2; -67.3; 11.8
O=[N+]([O-])NCC=CCF + C=CC=C -> O=[N+]([O-])NCC1CC=CCC1CF: Diels-Alder reaction with 1,3-butadiene; -175.1; -110.4; 19.3
O=[N+]([O-])NCC=CCF + Cl -> O=[N+]([O-])NCC(Cl)CCF: addition of hydrogen chloride to the C=C bond; -67.7; -22.1; 3.9
O=[N+]([O-])NCC=CCF + O -> O=[N+]([O-])NCCC(O)CF: addition of water to the C=C bond; -59.6; -10.8; 1.9
O=[N+]([O-])NCC=CCF + Br -> O=[N+]([O-])NCC(Br)CCF: addition of hydrogen bromide to the C=C bond; -82.4; -34.4; 6.0
O=[N+]([O-])NCC=CCF + ClCl -> O=[N+]([O-])NC(Cl)C=CCF + Cl: chlorination of a saturated carbon; -119.5; -118.2; 20.7
O=[N+]([O-])NCC=CCF + [H][H] -> O=[N+]([O-])NCCCCF: hydrogenation of the C=C bond; -127.6; -92.0; 16.1
O=[N+]([O-])NCC=CCF + C -> CC=CCF + CN[N+](=O)[O-]: exchange of groups with methane; 12.1; 1.7; -0.3
O=[N+]([O-])NCC=CCc1ccccc1 + Br -> O=[N+]([O-])NCC(Br)CCc1ccccc1: addition of hydrogen bromide to the C=C bond; -76.4; -30.4; 5.3
O=[N+]([O-])NCC=CCc1ccccc1 + O[N+](=O)[O-] -> O=[N+]([O-])NCC=CCc1ccc([N+](=O)[O-])cc1 + O: nitration of the aromatic ring with nitric acid; -125.3; -119.2; 20.9
O=[N+]([O-])NCC=CCc1ccccc1 + [H][H] -> O=[N+]([O-])NCCCCc1ccccc1: hydrogenation of the C=C bond; -123.3; -84.0; 14.7
O=[N+]([O-])NCC=CCc1ccccc1 + C=CC=C -> O=[N+]([O-])NCC1CC=CCC1Cc1ccccc1: Diels-Alder reaction with 1,3-butadiene; -167.0; -101.1; 17.7
O=[N+]([O-])NCC=CCc1ccccc1 + ClCl -> O=[N+]([O-])NCC=CC(Cl)c1ccccc1 + Cl: chlorination of a saturated carbon; -116.8; -115.0; 20.1
O=[N+]([O-])NCC=CCc1ccccc1 + O[N+](=O)[O-] -> O=[N+]([O-])NCC=CCc1ccccc1[N+](=O)[O-] + O: nitration of the aromatic ring with nitric acid; -122.4; -113.2; 19.8
O=[N+]([O-])NCC=CCc1ccccc1 + ClCl -> O=[N+]([O-])NCC=CCc1ccccc1Cl + Cl: chlorination of the aromatic ring; -123.4; -119.6; 21.0
O=[N+]([O-])NCC=CCc1ccccc1 + ClCl -> O=[N+]([O-])NC(Cl)C=CCc1ccccc1 + Cl: chlorination of a saturated carbon; -119.7; -117.3; 20.5
O=[N+]([O-])OCC=CCC(F)(F)F + O -> O=[N+]([O-])OCC(O)CCC(F)(F)F: addition of water to the C=C bond; -51.2; -3.7; 0.6
O=[N+]([O-])OCC=CCC(F)(F)F + Br -> O=[N+]([O-])OCCC(Br)CC(F)(F)F: addition of hydrogen bromide to the C=C bond; -66.7; -17.8; 3.1
O=[N+]([O-])OCC=CCC(F)(F)F + Br -> O=[N+]([O-])OCC(Br)CCC(F)(F)F: addition of hydrogen bromide to the C=C bond; -70.0; -21.4; 3.7
O=[N+]([O-])OCC=CCC(F)(F)F + [H][H] -> O=[N+]([O-])OCCCCC(F)(F)F: hydrogenation of the C=C bond; -125.5; -88.7; 15.5
O=[N+]([O-])OCC=CCC(F)(F)F + C=CC=C -> O=[N+]([O-])OCC1CC=CCC1CC(F)(F)F: Diels-Alder reaction with 1,3-butadiene; -164.5; -98.4; 17.2
O=[N+]([O-])OCC=CCC(F)(F)F + ClCl -> O=[N+]([O-])OC(Cl)C=CCC(F)(F)F + Cl: chlorination of a saturated carbon; -117.5; -115.2; 20.2
O=[N+]([O-])OCC=CCC(F)(F)F + ClCl -> O=[N+]([O-])OCC=CC(Cl)C(F)(F)F + Cl: chlorination of a saturated carbon; -99.2; -95.7; 16.8
O=[N+]([O-])OCC=CCC(F)(F)F + O -> O=[N+]([O-])OCCC(O)CC(F)(F)F: addition of water to the C=C bond; -49.9; -0.8; 0.1
O=[N+]([O-])OCC=CCCl + C -> CC=CCO[N+](=O)[O-] + CCl: exchange of groups with methane; 9.8; 4.1; -0.7
O=[N+]([O-])OCC=CCCl + Cl -> O=[N+]([O-])OCC(Cl)CCCl: addition of hydrogen chloride to the C=C bond; -67.6; -20.2; 3.5
O=[N+]([O-])OCC=CCCl + C=CC=C -> O=[N+]([O-])OCC1CC=CCC1CCl: Diels-Alder reaction with 1,3-butadiene; -172.0; -107.4; 18.8
O=[N+]([O-])OCC=CCCl + BrBr -> O=[N+]([O-])OCC(Br)C(Br)CCl: addition of bromine to the C=C bond; -117.0; -66.0; 11.6
O=[N+]([O-])OCC=CCCl + O -> OCC=CCCl + O[N+](=O)[O-]: hydrolysis of the nitrate; 21.7; 14.8; -2.6
O=[N+]([O-])OCC=CCCl + ClCl -> O=[N+]([O-])OC(Cl)C=CCCl + Cl: chlorination of a saturated carbon; -117.8; -116.0; 20.3
O=[N+]([O-])OCC=CCCl + C -> CC=CCCl + CO[N+](=O)[O-]: exchange of groups with methane; 12.7; 3.1; -0.5
O=[N+]([O-])OCC=CCCl + O -> O=[N+]([O-])OCC(O)CCCl: addition of water to the C=C bond; -54.0; -5.9; 1.0
OCCC=CCC1CC1 -> O=CCC=CCC1CC1 + [H][H]: loss of hydrogen from the alcohol; 77.5; 38.8; -6.8
OCCC=CCC1CC1 + O -> OCCC(O)CCC1CC1: addition of water to the C=C bond; -38.7; 10.9; -1.9
OCCC=CCC1CC1 + Br -> OCCC(Br)CCC1CC1: addition of hydrogen bromide to the C=C bond; -68.7; -22.3; 3.9
OCCC=CCC1CC1 + BrBr -> OCCC(Br)C(Br)CC1CC1: addition of bromine to the C=C bond; -120.5; -70.3; 12.3
OCCC=CCC1CC1 + C -> CC1CC1 + CC=CCCO: exchange of groups with methane; 12.1; 2.8; -0.5
OCCC=CCC1CC1 + [H][H] -> OCCCCCC1CC1: hydrogenation of the C=C bond; -110.1; -75.3; 13.2
OCCC=CCC1CC1 + Cl -> OCCC(Cl)CCC1CC1: addition of hydrogen chloride to the C=C bond; -64.7; -18.1; 3.2
OCCC=CCC1CC1 + ClCl -> OCCC=CCC1(Cl)CC1 + Cl: chlorination of a saturated carbon; -126.3; -122.5; 21.5
OCCC=CCCO + Br -> OCCCC(Br)CCO: addition of hydrogen bromide to the C=C bond; -65.6; -19.6; 3.4
OCCC=CCCO -> C=CC=CCCO + O: loss of water; 24.1; -26.0; 4.6
OCCC=CCCO + ClCl -> OCCC=CC(Cl)CO + Cl: chlorination of a saturated carbon; -122.2; -124.3; 21.8
OCCC=CCCO + Cl -> OCCCC(Cl)CCO: addition of hydrogen chloride to the C=C bond; -59.7; -19.6; 3.4
OCCC=CCCO + [H][H] -> OCCCCCCO: hydrogenation of the C=C bond; -104.6; -69.2; 12.1
OCCC=CCCO + C -> CCC=CCCO + CO: exchange of groups with methane; 29.3; 16.1; -2.8
OCCC=CCCO + C=CC=C -> OCCC1CC=CCC1CCO: Diels-Alder reaction with 1,3-butadiene; -143.5; -84.5; 14.8
OCCC=CCCO + O -> OCCCC(O)CCO: addition of water to the C=C bond; -48.4; 2.3; -0.4
SCC=CCCc1ccccc1 + C -> CC=CCS + CCc1ccccc1: exchange of groups with methane; 16.1; 2.6; -0.5
SCC=CCCc1ccccc1 + ClCl -> SCC=CCCc1cccc(Cl)c1 + Cl: chlorination of the aromatic ring; -124.0; -120.8; 21.2
SCC=CCCc1ccccc1 + Cl -> SCC(Cl)CCCc1ccccc1: addition of hydrogen chloride to the C=C bond; -60.1; -13.7; 2.4
SCC=CCCc1ccccc1 + Br -> SCC(Br)CCCc1ccccc1: addition of hydrogen bromide to the C=C bond; -68.9; -22.2; 3.9
SCC=CCCc1ccccc1 + O[N+](=O)[O-] -> O=[N+]([O-])c1ccc(CCC=CCS)cc1 + O: nitration of the aromatic ring with nitric acid; -126.0; -120.7; 21.2
SCC=CCCc1ccccc1 + ClCl -> SCC=CC(Cl)Cc1ccccc1 + Cl: chlorination of a saturated carbon; -129.4; -127.1; 22.3
SCC=CCCc1ccccc1 + C=CC=C -> SCC1CC=CCC1CCc1ccccc1: Diels-Alder reaction with 1,3-butadiene; -160.7; -94.2; 16.5
SCC=CCCc1ccccc1 + BrBr -> SCC(Br)C(Br)CCc1ccccc1: addition of bromine to the C=C bond; -118.7; -66.9; 11.7
SCC=CCS + C -> CC=CCS + CS: exchange of groups with methane; 14.6; 4.1; -0.7
SCC=CCS + C=CC=C -> SCC1CC=CCC1CS: Diels-Alder reaction with 1,3-butadiene; -160.2; -96.9; 17.0
SCC=CCS + Cl -> SCCC(Cl)CS: addition of hydrogen chloride to the C=C bond; -65.0; -19.4; 3.4
SCC=CCS + ClCl -> SCC=CC(S)Cl + Cl: chlorination of a saturated carbon; -113.0; -112.6; 19.7
SCC=CCS + O -> OC(CS)CCS: addition of water to the C=C bond; -50.1; -3.0; 0.5
SCC=CCS + BrBr -> SCC(Br)C(Br)CS: addition of bromine to the C=C bond; -124.4; -73.6; 12.9
SCC=CCS + [H][H] -> SCCCCS: hydrogenation of the C=C bond; -115.3; -77.0; 13.5
SCC=CCS + Br -> SCCC(Br)CS: addition of hydrogen bromide to the C=C bond; -73.3; -28.0; 4.9